Electron affinities of radicals (computed, gas phase, 298.15 K, ±0.5 kcal/mol)

radical: anion | electron affinity (kcal/mol)
C=Cc1coc([NH])n1: C=Cc1coc([NH-])n1 | 48.5
C=Cc1coc([O])n1: C=Cc1coc([O-])n1 | 60.6